## Conformers, computed (gas phase, atoms numbered as in the SMILES, hydrogens last, ±0.1 kcal/mol)

### C[C@@H](C1CCCC1)[C@@]12C[C@](N)(F)CCC[C@@H]1S[C@H](O)N2

conformer  shape                                                                           ΔE (kcal/mol)
1          C1-C2-C3-C4 49°; C1-C2-C8-C9 57°; C9-C10-N11-H36 -177°; S17-C18-O19-H46 57°     0.00
2          C1-C2-C3-C4 -56°; C1-C2-C8-C9 -86°; C9-C10-N11-H36 -176°; S17-C18-O19-H46 -31°  0.98
3          C1-C2-C3-C4 -40°; C1-C2-C8-C9 70°; C9-C10-N11-H36 -175°; S17-C18-O19-H46 -35°   1.65
4          C1-C2-C3-C4 36°; C1-C2-C8-C9 -74°; C9-C10-N11-H36 -175°; S17-C18-O19-H46 51°    2.62
5          C1-C2-C3-C4 49°; C1-C2-C8-C9 59°; C9-C10-N11-H36 46°; S17-C18-O19-H46 59°       4.58

### C[C@@H](C1CCCC1)n1c(NCC=O)nc2c1C[C@H](Cl)CN2

conformer  shape                                                                                              ΔE (kcal/mol)
1          C1-C2-C3-C4 -65°; C1-C2-N8-C9 118°; N8-C9-N10-C11 -177°; C9-N10-C11-C12 153°; N10-C11-C12-O13 -8°  0.00
2          C1-C2-C3-C4 171°; C1-C2-N8-C9 111°; N8-C9-N10-C11 -172°; C9-N10-C11-C12 77°; N10-C11-C12-O13 15°   1.08
3          C1-C2-C3-C4 176°; C1-C2-N8-C9 130°; N8-C9-N10-C11 173°; C9-N10-C11-C12 -77°; N10-C11-C12-O13 -16°  1.98
4          C1-C2-C3-C4 -63°; C1-C2-N8-C9 -71°; N8-C9-N10-C11 169°; C9-N10-C11-C12 -152°; N10-C11-C12-O13 7°   2.23
5          C1-C2-C3-C4 68°; C1-C2-N8-C9 141°; N8-C9-N10-C11 -174°; C9-N10-C11-C12 159°; N10-C11-C12-O13 -8°   3.10

### C[C@@H]([C@@H]1CCC[C@@H]2CCCC[C@@H]21)N(N)c1cccc2c1CCC2

conformer  shape                                                                           ΔE (kcal/mol)
1          C1-C2-C3-C4 -56°; C1-C2-N13-N14 -72°; C2-N13-N14-H45 -95°; C2-N13-C15-C16 -51°  0.00
2          C1-C2-C3-C4 -59°; C1-C2-N13-N14 68°; C2-N13-N14-H45 66°; C2-N13-C15-C16 20°     0.05
3          C1-C2-C3-C4 25°; C1-C2-N13-N14 -73°; C2-N13-N14-H45 75°; C2-N13-C15-C16 107°    2.54
4          C1-C2-C3-C4 33°; C1-C2-N13-N14 60°; C2-N13-N14-H45 152°; C2-N13-C15-C16 76°     2.79
5          C1-C2-C3-C4 -61°; C1-C2-N13-N14 67°; C2-N13-N14-H45 -52°; C2-N13-C15-C16 20°    3.63

### C[C@@H]([C@@H]1CCC[C@H]2CCCC[C@H]21)N(N)c1cccc2c1CCC2

conformer  shape                                                                                                                                                                           ΔE (kcal/mol)
1          C1-C2-C3-C4 -61°; C1-C2-N13-N14 -72°; C2-N13-N14-H45 150°; C2-N13-C15-C16 136°; C2 on C3 axial; C8 on C7 equatorial; C11 on C12 axial; C6 on C7 axial; C3 on C12 equatorial     0.00
2          C1-C2-C3-C4 -61°; C1-C2-N13-N14 -72°; C2-N13-N14-H45 150°; C2-N13-C15-C16 134°; C2 on C3 axial; C8 on C7 equatorial; C11 on C12 axial; C6 on C7 axial; C3 on C12 equatorial     0.01
3          C1-C2-C3-C4 54°; C1-C2-N13-N14 57°; C2-N13-N14-H45 156°; C2-N13-C15-C16 117°; C2 on C3 equatorial; C8 on C7 axial; C11 on C12 equatorial; C6 on C7 equatorial; C3 on C12 axial  4.21
4          C1-C2-C3-C4 -57°; C1-C2-N13-N14 128°; C2-N13-N14-H45 163°; C2-N13-C15-C16 105°; C2 on C3 axial; C8 on C7 equatorial; C11 on C12 axial; C6 on C7 axial; C3 on C12 equatorial     5.96

### C[C@@H]([C@@H]1CCC[C@@H]2CCO[C@H]21)n1cc(Cc2cncnc2)nc1Cl

conformer  shape                                                                                                                                                ΔE (kcal/mol)
1          C1-C2-C3-C4 -162°; C1-C2-N12-C13 -51°; C13-C14-C15-C16 -10°; C14-C15-C16-C17 101°; C2 on C3 equatorial; C8 on C7 equatorial; O10 on C11 equatorial   0.00
2          C1-C2-C3-C4 -162°; C1-C2-N12-C13 -49°; C13-C14-C15-C16 -100°; C14-C15-C16-C17 98°; C2 on C3 equatorial; C8 on C7 equatorial; O10 on C11 equatorial   1.02
3          C1-C2-C3-C4 -162°; C1-C2-N12-C13 -49°; C13-C14-C15-C16 -108°; C14-C15-C16-C17 104°; C2 on C3 equatorial; C8 on C7 equatorial; O10 on C11 equatorial  1.07
4          C1-C2-C3-C4 -162°; C1-C2-N12-C13 -49°; C13-C14-C15-C16 107°; C14-C15-C16-C17 66°; C2 on C3 equatorial; C8 on C7 equatorial; O10 on C11 equatorial    1.59
5          C1-C2-C3-C4 -163°; C1-C2-N12-C13 -49°; C13-C14-C15-C16 58°; C14-C15-C16-C17 64°; C2 on C3 equatorial; C8 on C7 equatorial; O10 on C11 equatorial     2.57

### C[C@@H]([C@H]1CCC[C@@H]2CCO[C@@H]21)n1cc(Cc2cncnc2)nc1Cl

conformer  shape                                                                                                                                     ΔE (kcal/mol)
1          C1-C2-C3-C4 170°; C1-C2-N12-C13 -69°; C13-C14-C15-C16 -110°; C14-C15-C16-C17 102°; C2 on C3 axial; C8 on C7 equatorial; O10 on C11 axial  0.00
2          C1-C2-C3-C4 171°; C1-C2-N12-C13 -68°; C13-C14-C15-C16 105°; C14-C15-C16-C17 60°; C2 on C3 axial; C8 on C7 equatorial; O10 on C11 axial    0.06
3          C1-C2-C3-C4 -179°; C1-C2-N12-C13 -61°; C13-C14-C15-C16 111°; C14-C15-C16-C17 70°                                                          1.50
4          C1-C2-C3-C4 -178°; C1-C2-N12-C13 -63°; C13-C14-C15-C16 107°; C14-C15-C16-C17 -111°                                                        1.52
5          C1-C2-C3-C4 163°; C1-C2-N12-C13 113°; C13-C14-C15-C16 102°; C14-C15-C16-C17 60°; C2 on C3 axial; C8 on C7 equatorial; O10 on C11 axial    1.70